Effects of one substituent (calculated, gas phase, 298.15 K, ±0.5 kcal/mol)

Loss of water from the hydroperoxide:

substituent	molecule	product	reaction enthalpy (kcal/mol)
tert-butyl	CC(OO)C(C)(C)C	CC(=O)C(C)(C)C + O	-62.4
4-(trifluoromethyl)phenyl	CC(OO)c1ccc(C(F)(F)F)cc1	CC(=O)c1ccc(C(F)(F)F)cc1 + O	-62.2
2-oxopropyl	CC(=O)CC(C)OO	CC(=O)CC(C)=O + O	-59.9
acetyl	CC(=O)C(C)OO	CC(=O)C(C)=O + O	-58.6
methylsulfonyl	CC(OO)S(C)(=O)=O	CC(=O)S(C)(=O)=O + O	-55.7

Proton affinity:

substituent	molecule	product	proton affinity (kcal/mol)
mercapto	FC(F)(F)COCS	FC(F)(F)C[OH+]CS	177.3
methyl	CCOCC(F)(F)F	CC[OH+]CC(F)(F)F	183.1
tert-butyl	CC(C)(C)COCC(F)(F)F	CC(C)(C)C[OH+]CC(F)(F)F	186.9
cyclobutyl	FC(F)(F)COCC1CCC1	FC(F)(F)C[OH+]CC1CCC1	187.0
phenyl	FC(F)(F)COCc1ccccc1	FC(F)(F)C[OH+]Cc1ccccc1	188.9

substituent	molecule	product	proton affinity (kcal/mol)
trifluoromethyl	FC(F)(F)N1CCC(Br)C1	FC(F)(F)[NH+]1CCC(Br)C1	205.3
mercapto	SN1CCC(Br)C1	S[NH+]1CCC(Br)C1	214.2
H	BrC1CCNC1	BrC1CC[NH2+]C1	222.6
methyl	CN1CCC(Br)C1	C[NH+]1CCC(Br)C1	227.6
aminomethyl	NCN1CCC(Br)C1	NC[NH+]1CCC(Br)C1	231.4